**Conformers of c1ccc2c(CCc3ccncc3)cccc2c1 (calculated, gas phase, atoms numbered as in the SMILES, hydrogens last, from a machine-learned potential, ±0.004 eV)**

| conformer | shape | relative energy (eV) |
| --- | --- | --- |
| 1 | C4-C5-C6-C7 76°; C5-C6-C7-C8 60°; C6-C7-C8-C9 83° | 0.000 |
| 2 | C4-C5-C6-C7 77°; C5-C6-C7-C8 62°; C6-C7-C8-C9 84° | 0.000 |
| 3 | C4-C5-C6-C7 92°; C5-C6-C7-C8 -66°; C6-C7-C8-C9 -88° | 0.016 |
| 4 | C4-C5-C6-C7 -78°; C5-C6-C7-C8 -180°; C6-C7-C8-C9 84° | 0.035 |